Calculated reaction thermochemistry (gas phase, 298.15 K, ±0.02 eV)

{"reaction": "CSNCC(=O)O + ClCl (chlorine) → CSNC(Cl)C(=O)O + Cl (hydrogen chloride)", "delta_h_ev": -1.139}
{"reaction": "Cc1ccc(NCC(=O)O)cc1 + ClCl (chlorine) → Cc1ccc(NC(Cl)C(=O)O)cc1 + Cl (hydrogen chloride)", "delta_h_ev": -1.306}
{"reaction": "NCNCC(=O)O + C (methane) → CC(=O)O (acetic acid) + CNCN", "delta_h_ev": 0.174}
{"reaction": "NNCC(=O)O + CN (methylamine) → CNC(=O)CNN + O (water)", "delta_h_ev": -0.305}
{"reaction": "Nc1ccc(NCC(=O)O)cc1 → CNc1ccc(N)cc1 + O=C=O (carbon dioxide)", "delta_h_ev": -0.247}
{"reaction": "O=C(O)CNC(F)(F)F → CNC(F)(F)F + O=C=O (carbon dioxide)", "delta_h_ev": -0.308}
{"reaction": "O=C(O)CNC1CC1 + C (methane) → CCNC1CC1 + O=CO (formic acid)", "delta_h_ev": 0.411}
{"reaction": "O=C(O)CNC1CCC1 + CO (methanol) → COC(=O)CNC1CCC1 + O (water)", "delta_h_ev": -0.202}